**Reaction energies (computed, gas phase, 298.15 K, ±0.6 kcal/mol)**

| reaction | type | heat of reaction (kcal/mol) | Gibbs energy of reaction (kcal/mol) |
| --- | --- | --- | --- |
| CCOC(C=CCOC)C(N)=O → C=COC(C=CCOC)C(N)=O + [H][H] (hydrogen) | reverse of the hydrogenation of the C=C bond | 27.0 | 18.9 |
| COCC=CC(OC(C)Br)C(N)=O → C=COC(C=CCOC)C(N)=O + Br (hydrogen bromide) | reverse of the addition of hydrogen bromide to the C=C bond | 20.7 | 9.0 |
| C=COC(C=CCOCCl)C(N)=O + Cl (hydrogen chloride) → C=COC(C=CCOC)C(N)=O + ClCl (chlorine) | reverse of the chlorination of a saturated carbon | 32.2 | 31.0 |
| COCC=CC(OC(C)Cl)C(N)=O → C=COC(C=CCOC)C(N)=O + Cl (hydrogen chloride) | reverse of the addition of hydrogen chloride to the C=C bond | 17.7 | 7.3 |
| C=COC(C=C)C(N)=O + CCOC → C=COC(C=CCOC)C(N)=O + C (methane) | reverse of the exchange of groups with methane | -3.6 | -1.5 |
| C=COC(C(N)=O)C(Br)C(Br)COC → C=COC(C=CCOC)C(N)=O + BrBr (bromine) | reverse of the addition of bromine to the C=C bond | 26.4 | 14.7 |
| C=COC(CC(Cl)COC)C(N)=O → C=COC(C=CCOC)C(N)=O + Cl (hydrogen chloride) | reverse of the addition of hydrogen chloride to the C=C bond | 17.0 | 5.6 |
| C=COC(CCCOC)C(N)=O → C=COC(C=CCOC)C(N)=O + [H][H] (hydrogen) | reverse of the hydrogenation of the C=C bond | 30.7 | 21.9 |
| CC12CC1CCNC2Cl + Cl (hydrogen chloride) → CC12CNCCC1C2 + ClCl (chlorine) | reverse of the chlorination of a saturated carbon | 35.8 | 35.2 |
| CC1(C)CCCNC1 → CC12CNCCC1C2 + [H][H] (hydrogen) | reverse of the opening of the three-membered ring with hydrogen | 38.0 | 29.6 |
| CC12CNCCC1C2Cl + Cl (hydrogen chloride) → CC12CNCCC1C2 + ClCl (chlorine) | reverse of the chlorination of a saturated carbon | 28.1 | 27.5 |
| CC1CCNCC1C → CC12CNCCC1C2 + [H][H] (hydrogen) | reverse of the opening of the three-membered ring with hydrogen | 37.4 | 29.3 |
| Fc1noc(Cl)n1 + Cl (hydrogen chloride) → Fc1ncon1 + ClCl (chlorine) | reverse of the chlorination of the aromatic ring | 24.9 | 24.4 |
| O=[N+]([O-])c1nc(F)no1 + O (water) → Fc1ncon1 + O[N+](=O)[O-] (nitric acid) | reverse of the nitration of the aromatic ring with nitric acid | 13.7 | 12.6 |
| OOCc1ccc(Cl)cc1Cl + Cl (hydrogen chloride) → OOCc1ccc(Cl)cc1 + ClCl (chlorine) | reverse of the chlorination of the aromatic ring | 28.5 | 27.8 |
| O=Cc1ccc(Cl)cc1 + O (water) → OOCc1ccc(Cl)cc1 | reverse of the loss of water from the hydroperoxide | 61.2 | 71.7 |
| O=[N+]([O-])c1cc(Cl)ccc1COO + O (water) → OOCc1ccc(Cl)cc1 + O[N+](=O)[O-] (nitric acid) | reverse of the nitration of the aromatic ring with nitric acid | 27.2 | 25.2 |
| COO (methyl hydroperoxide) + Cc1ccc(Cl)cc1 → OOCc1ccc(Cl)cc1 + C (methane) | reverse of the exchange of groups with methane | -4.6 | -1.7 |
| OOC(Cl)c1ccc(Cl)cc1 + Cl (hydrogen chloride) → OOCc1ccc(Cl)cc1 + ClCl (chlorine) | reverse of the chlorination of a saturated carbon | 31.9 | 31.1 |
| OOCc1ccc(Cl)c(Cl)c1 + Cl (hydrogen chloride) → OOCc1ccc(Cl)cc1 + ClCl (chlorine) | reverse of the chlorination of the aromatic ring | 27.0 | 26.4 |
| OCc1ccc(Cl)cc1 + O (water) → OOCc1ccc(Cl)cc1 + [H][H] (hydrogen) | reverse of the reduction of the hydroperoxide with hydrogen | 74.5 | 76.9 |
| OCc1ccc(Cl)cc1 + CS(C)=O (dimethyl sulfoxide) → OOCc1ccc(Cl)cc1 + CSC (dimethyl sulfide) | reverse of the oxidation of dimethyl sulfide by the hydroperoxide | 44.0 | 43.9 |
| C=S + CC[N+](=O)[O-] → O=[N+]([O-])CC=S + C (methane) | reverse of the exchange of groups with methane | -3.1 | -2.1 |
| CC=S + C[N+](=O)[O-] (nitromethane) → O=[N+]([O-])CC=S + C (methane) | reverse of the exchange of groups with methane | 0.6 | 2.9 |
| NCC=S + 2 O (water) → O=[N+]([O-])CC=S + 3 [H][H] (hydrogen) | reverse of the reduction of the nitro group with hydrogen | 108.5 | 104.7 |
| O=[N+]([O-])C(Cl)C=S + Cl (hydrogen chloride) → O=[N+]([O-])CC=S + ClCl (chlorine) | reverse of the chlorination of a saturated carbon | 23.1 | 22.4 |
| CCc1cc(Cl)c(N(C)C)o1 + Cl (hydrogen chloride) → CCc1ccc(N(C)C)o1 + ClCl (chlorine) | reverse of the chlorination of the aromatic ring | 24.6 | 24.2 |
| CCc1oc(N(C)C)cc1Cl + Cl (hydrogen chloride) → CCc1ccc(N(C)C)o1 + ClCl (chlorine) | reverse of the chlorination of the aromatic ring | 27.7 | 27.4 |
| CC(Cl)c1ccc(N(C)C)o1 + Cl (hydrogen chloride) → CCc1ccc(N(C)C)o1 + ClCl (chlorine) | reverse of the chlorination of a saturated carbon | 30.1 | 29.4 |
| CCc1oc(N(C)C)cc1[N+](=O)[O-] + O (water) → CCc1ccc(N(C)C)o1 + O[N+](=O)[O-] (nitric acid) | reverse of the nitration of the aromatic ring with nitric acid | 30.2 | 28.8 |
| CC (ethane) + Cc1ccc(N(C)C)o1 → CCc1ccc(N(C)C)o1 + C (methane) | reverse of the exchange of groups with methane | -2.5 | -1.6 |
| CN(C)c1ccc(CCCl)o1 + Cl (hydrogen chloride) → CCc1ccc(N(C)C)o1 + ClCl (chlorine) | reverse of the chlorination of a saturated carbon | 28.8 | 28.5 |
| CCc1cc([N+](=O)[O-])c(N(C)C)o1 + O (water) → CCc1ccc(N(C)C)o1 + O[N+](=O)[O-] (nitric acid) | reverse of the nitration of the aromatic ring with nitric acid | 28.7 | 27.4 |
| CC(C=O)C(C)CO → O=CC1CCC1CO + [H][H] (hydrogen) | reverse of the opening of the four-membered ring with hydrogen | 33.4 | 26.2 |
| C=C1CCC1C=O + O (water) → O=CC1CCC1CO | reverse of the loss of water | -9.8 | 2.2 |
| O=CC1CCC1C=O + [H][H] (hydrogen) → O=CC1CCC1CO | reverse of the loss of hydrogen from the alcohol | -17.9 | -8.7 |
| OCC1CCC1CO → O=CC1CCC1CO + [H][H] (hydrogen) | reverse of the hydrogenation of the C=O bond | 17.7 | 8.8 |
| N#CC(O)C1CCC1CO → O=CC1CCC1CO + C#N (hydrogen cyanide) | reverse of the addition of hydrogen cyanide to the carbonyl group | 17.4 | 6.3 |
| OCC1CCC1C(O)O → O=CC1CCC1CO + O (water) | reverse of the hydration of the carbonyl group | 7.9 | -2.9 |
| OCC1CCC1C=NO + O (water) → O=CC1CCC1CO + NO (hydroxylamine) | reverse of the oxime formation | 13.6 | 12.6 |
| O=C(O)C1CCC1CO + O (water) → O=CC1CCC1CO + OO (hydrogen peroxide) | reverse of the oxidation of the C(=O)-H group with hydrogen peroxide | 89.1 | 87.9 |
| C1=CNCCC1 + Br (hydrogen bromide) → BrC1CCCNC1 | reverse of the loss of hydrogen bromide | -13.6 | -2.4 |
| ClC1CCC(Br)CN1 + Cl (hydrogen chloride) → BrC1CCCNC1 + ClCl (chlorine) | reverse of the chlorination of a saturated carbon | 36.1 | 35.7 |
| NC1CCCNC1 + Br (hydrogen bromide) → BrC1CCCNC1 + N (ammonia) | reverse of the exchange of bromine for amino | -5.6 | -6.3 |
| ClC1CCCNC1 + Br (hydrogen bromide) → BrC1CCCNC1 + Cl (hydrogen chloride) | reverse of the exchange of bromine for chlorine | -1.7 | -1.6 |
| ClC1(Br)CCCNC1 + Cl (hydrogen chloride) → BrC1CCCNC1 + ClCl (chlorine) | reverse of the chlorination of a saturated carbon | 29.3 | 28.5 |
| C1=CCNCC1 + Br (hydrogen bromide) → BrC1CCCNC1 | reverse of the loss of hydrogen bromide | -19.1 | -7.9 |